# Enthalpies of homolysis of Brc1nccs1, computed (gas phase, 298.15 K, from a machine-learned potential, ±1.8 kJ/mol)

| bond | radicals formed | enthalpy of homolysis (kJ/mol) |
| --- | --- | --- |
| C-H | Brc1nc[c]s1 + hydrogen atom ([H]) | 495.7 |
| C-H | Brc1n[c]cs1 + hydrogen atom ([H]) | 480.4 |
| C-Br | bromine atom ([Br]) + [c]1nccs1 | 327.7 |